# Computed conformers (gas phase, atoms numbered as in the SMILES, hydrogens last, from a machine-learned potential, ±0.4 kJ/mol)

## CCO[C@@H]1C[C@H]2CC[C@@H](COc3cnc(C(C)(C)CC)s3)N[C@@H]2C1

conformer,shape,relative energy (kJ/mol)
1,C1-C2-O3-C4 -179°; C2-O3-C4-C5 -79°; C8-C9-C10-O11 -62°; C9-C10-O11-C12 178°; C10-O11-C12-C13 4°; C5 on C6 equatorial; C10 on C9 axial; C24 on C23 equatorial,0.0
2,C1-C2-O3-C4 178°; C2-O3-C4-C5 -174°; C8-C9-C10-O11 178°; C9-C10-O11-C12 70°; C10-O11-C12-C13 66°; C5 on C6 equatorial; C10 on C9 axial; C24 on C23 equatorial,1.5
3,C1-C2-O3-C4 180°; C2-O3-C4-C5 -172°; C8-C9-C10-O11 -53°; C9-C10-O11-C12 -74°; C10-O11-C12-C13 -11°; C5 on C6 equatorial; C10 on C9 axial; C24 on C23 equatorial,1.9
4,C1-C2-O3-C4 180°; C2-O3-C4-C5 -172°; C8-C9-C10-O11 -60°; C9-C10-O11-C12 -178°; C10-O11-C12-C13 0°; C5 on C6 equatorial; C10 on C9 axial; C24 on C23 equatorial,3.2
5,C1-C2-O3-C4 -180°; C2-O3-C4-C5 -80°; C8-C9-C10-O11 -57°; C9-C10-O11-C12 103°; C10-O11-C12-C13 30°; C5 on C6 equatorial; C10 on C9 axial; C24 on C23 equatorial,5.3

## C[C@@H](C(C)(C)CN)[C@]1(NN)C[C@@H](Cl)CC[C@H]1S

conformer,shape,relative energy (kJ/mol)
1,C1-C2-C3-C4 -149°; C2-C3-C6-N7 -64°; C3-C6-N7-H30 56°; C1-C2-C8-N9 -60°; C2-C8-N9-N10 -128°; C2 on C8 axial; N9 on C8 equatorial; Cl13 on C12 equatorial; S17 on C16 axial,0.0
2,C1-C2-C3-C4 78°; C2-C3-C6-N7 -172°; C3-C6-N7-H30 61°; C1-C2-C8-N9 -53°; C2-C8-N9-N10 -139°; C2 on C8 axial; N9 on C8 equatorial; Cl13 on C12 equatorial; S17 on C16 axial,10.2
3,C1-C2-C3-C4 -152°; C2-C3-C6-N7 76°; C3-C6-N7-H30 -113°; C1-C2-C8-N9 -174°; C2-C8-N9-N10 -66°; C2 on C8 axial; N9 on C8 equatorial; Cl13 on C12 equatorial; S17 on C16 axial; hydrogen bond N9-H···N7 2.05 Å,19.9
4,C1-C2-C3-C4 75°; C2-C3-C6-N7 -59°; C3-C6-N7-H30 59°; C1-C2-C8-N9 56°; C2-C8-N9-N10 44°,20.2
5,C1-C2-C3-C4 -68°; C2-C3-C6-N7 169°; C3-C6-N7-H30 -60°; C1-C2-C8-N9 168°; C2-C8-N9-N10 -54°,21.4

## O=C(O)[C@@H](S)c1ccccc1

conformer,shape,relative energy (kJ/mol)
1,O1-C2-O3-H12 -1°; O1-C2-C4-S5 -49°; C2-C4-S5-H14 51°; C2-C4-C6-C7 130°,0.0
2,O1-C2-O3-H12 1°; O1-C2-C4-S5 -99°; C2-C4-S5-H14 -59°; C2-C4-C6-C7 123°,2.0
3,O1-C2-O3-H12 -2°; O1-C2-C4-S5 -24°; C2-C4-S5-H14 -178°; C2-C4-C6-C7 119°,2.4
4,O1-C2-O3-H12 -1°; O1-C2-C4-S5 -2°; C2-C4-S5-H14 -36°; C2-C4-C6-C7 120°,3.8

## Oc1ccc2ccc(C(F)(F)F)cc2c1

conformer,shape,relative energy (kJ/mol)
1,H16-O1-C2-C3 180°; C7-C8-C9-F10 -172°,0.0
2,H16-O1-C2-C3 0°; C7-C8-C9-F10 180°,2.4

## C[C@@H](CCC(=O)O)OC(=O)C[C@H]1CO1

conformer,shape,relative energy (kJ/mol)
1,C1-C2-C3-C4 -169°; C2-C3-C4-C5 -64°; C3-C4-C5-O6 -67°; C4-C5-O7-H23 -171°; C1-C2-O8-C9 81°; hydrogen bond O7-H···O14 1.88 Å,0.0
2,C1-C2-C3-C4 -178°; C2-C3-C4-C5 -178°; C3-C4-C5-O6 5°; C4-C5-O7-H23 -179°; C1-C2-O8-C9 87°,16.2
3,C1-C2-C3-C4 172°; C2-C3-C4-C5 50°; C3-C4-C5-O6 -115°; C4-C5-O7-H23 -178°; C1-C2-O8-C9 89°,19.1
4,C1-C2-C3-C4 63°; C2-C3-C4-C5 75°; C3-C4-C5-O6 37°; C4-C5-O7-H23 -176°; C1-C2-O8-C9 153°,20.2
5,C1-C2-C3-C4 -178°; C2-C3-C4-C5 180°; C3-C4-C5-O6 91°; C4-C5-O7-H23 178°; C1-C2-O8-C9 90°,20.6

## COC/C=C/[C@@H](O)[Si](C)(C)C

conformer,shape,relative energy (kJ/mol)
1,C1-O2-C3-C4 180°; O2-C3-C4-C5 1°; C4-C5-C6-O7 -15°; C5-C6-O7-H20 -53°; C5-C6-Si8-C9 177°,0.0
2,C1-O2-C3-C4 -177°; O2-C3-C4-C5 -120°; C4-C5-C6-O7 -14°; C5-C6-O7-H20 -52°; C5-C6-Si8-C9 177°,0.8
3,C1-O2-C3-C4 80°; O2-C3-C4-C5 12°; C4-C5-C6-O7 -15°; C5-C6-O7-H20 -54°; C5-C6-Si8-C9 56°,2.0
4,C1-O2-C3-C4 70°; O2-C3-C4-C5 -123°; C4-C5-C6-O7 128°; C5-C6-O7-H20 -55°; C5-C6-Si8-C9 61°,2.6
5,C1-O2-C3-C4 179°; O2-C3-C4-C5 0°; C4-C5-C6-O7 129°; C5-C6-O7-H20 -51°; C5-C6-Si8-C9 -179°,3.2